# Proton affinities, computed (gas phase, 298.15 K, from a machine-learned potential, ±2 kJ/mol)

## Nc1ccc(C(Nc2ccccc2)C(=O)O)cc1

ion formed: atom, proton affinity (kJ/mol)
Nc1ccc(C([NH2+]c2ccccc2)C(=O)O)cc1: N, 947.0
[NH3+]c1ccc(C(Nc2ccccc2)C(=O)O)cc1: N, 882.0

## CC(=O)Oc1cccc(C#N)n1

CC(=O)Oc1cccc(C#N)[nH+]1: N, 890.0
CC(=O)Oc1cccc(C#[NH+])n1: N, 802.3

## COCCC(C)C(C)=O

COCCC(C)C(C)=[OH+]: O, 915.5

## COC1CCC(C(C)C)CC1

C[OH+]C1CCC(C(C)C)CC1: O, 841.5

## FC(F)(F)c1ccc(S)cn1

FC(F)(F)c1ccc(S)c[nH+]1: N, 883.8
FC(F)(F)c1ccc([SH2+])cn1: S, 732.3

## Fc1ccc2nc(S)[nH]c2c1

Fc1ccc2nc([SH2+])[nH]c2c1: S, 742.4

## Fc1ccc(C2CN2)cc1

Fc1ccc(C2C[NH2+]2)cc1: N, 916.7

## CS(=O)(=O)CC(=O)OCCC#N

CS(=O)(=[OH+])CC(=O)OCCC#N: O, 848.5
CS(=O)(=O)CC(=[OH+])OCCC#N: O, 826.3
CS(=O)(=O)CC(=O)OCCC#[NH+]: N, 818.3

## CC(C)c1ccccc1C#N

CC(C)c1ccccc1C#[NH+]: N, 825.5

## CCc1cnccc1C1CC1

CCc1c[nH+]ccc1C1CC1: N, 973.9

## CCc1c(S(=O)(=O)Nc2ccccc2)nnc(F)c1C(C)NC

CCc1c(S(=O)(=O)Nc2ccccc2)nnc(F)c1C(C)[NH2+]C: N, 920.8
CCc1c(S(=O)(=O)Nc2ccccc2)[nH+]nc(F)c1C(C)NC: N, 917.4
CCc1c(S(=O)(=O)Nc2ccccc2)n[nH+]c(F)c1C(C)NC: N, 890.6
CCc1c(S(=O)(=[OH+])Nc2ccccc2)nnc(F)c1C(C)NC: O, 818.9